Calculated bond lengths and angles (isolated molecules, atoms numbered as in the SMILES, hydrogens last)

CO/C=C/[C@H]1C[C@@H]1N

bond: length (Å)
C1-O2: 1.413
O2-C3: 1.355
C3=C4: 1.336
C4-C5: 1.482
C5-C6: 1.506
C6-C7: 1.499
C7-N8: 1.438
C7-C5: 1.505
C1-H9: 1.085
C1-H10: 1.092
C1-H11: 1.091
C3-H12: 1.081
C4-H13: 1.082
C5-H14: 1.083
C6-H15: 1.079
C6-H16: 1.079
C7-H17: 1.086
N8-H18: 1.011
N8-H19: 1.011

angle: value (degrees)
C1-O2-C3: 115.7
O2-C3-C4: 127.8
C3-C4-C5: 122.6
C4-C5-C6: 121.8
C4-C5-C7: 120.7
C6-C5-C7: 59.8
C5-C6-C7: 60.1
C6-C7-N8: 116.6
C6-C7-C5: 60.2
N8-C7-C5: 116.9

CO/C=C/[C@H]1C[C@H]1c1ccc(N)cc1

bond: length (Å)
C1-O2: 1.414
O2-C3: 1.356
C3=C4: 1.336
C4-C5: 1.475
C5-C6: 1.508
C6-C7: 1.501
C7-C8: 1.489
C8:C9: 1.393
C9:C10: 1.390
C10:C11: 1.394
C11-N12: 1.399
C11:C13: 1.397
C13:C14: 1.387
C7-C5: 1.518
C14:C8: 1.396
C1-H15: 1.085
C1-H16: 1.092
C1-H17: 1.092
C3-H18: 1.082
C4-H19: 1.081
C5-H20: 1.082
C6-H21: 1.079
C6-H22: 1.081
C7-H23: 1.083
C9-H24: 1.082
C10-H25: 1.083
N12-H26: 1.007
N12-H27: 1.007
C13-H28: 1.083
C14-H29: 1.082

angle: value (degrees)
C1-O2-C3: 115.4
O2-C3-C4: 127.6
C3-C4-C5: 121.6
C4-C5-C6: 119.8
C4-C5-C7: 120.0
C6-C5-C7: 59.5
C5-C6-C7: 60.6
C6-C7-C8: 120.8
C6-C7-C5: 59.9
C8-C7-C5: 120.2
C7-C8-C9: 121.9
C7-C8-C14: 120.3
C9-C8-C14: 117.8
C8-C9-C10: 121.4

CO/C=C/[C@H]1C[C@@H]1c1ccc(N)cc1

bond: length (Å)
C1-O2: 1.413
O2-C3: 1.355
C3=C4: 1.336
C4-C5: 1.482
C5-C6: 1.498
C6-C7: 1.509
C7-C8: 1.482
C8:C9: 1.395
C9:C10: 1.389
C10:C11: 1.394
C11-N12: 1.401
C11:C13: 1.396
C13:C14: 1.388
C7-C5: 1.516
C14:C8: 1.397
C1-H15: 1.085
C1-H16: 1.092
C1-H17: 1.092
C3-H18: 1.081
C4-H19: 1.082
C5-H20: 1.084
C6-H21: 1.080
C6-H22: 1.080
C7-H23: 1.082
C9-H24: 1.083
C10-H25: 1.083
N12-H26: 1.007
N12-H27: 1.007
C13-H28: 1.083
C14-H29: 1.083

angle: value (degrees)
C1-O2-C3: 115.7
O2-C3-C4: 127.7
C3-C4-C5: 122.5
C4-C5-C6: 121.9
C4-C5-C7: 120.1
C6-C5-C7: 60.1
C5-C6-C7: 60.6
C6-C7-C8: 121.5
C6-C7-C5: 59.4
C8-C7-C5: 121.0
C7-C8-C9: 120.0
C7-C8-C14: 122.6
C9-C8-C14: 117.4
C8-C9-C10: 121.6

CO/C=C\[C@H]1C[C@@H]1c1ccc(N)cc1

bond: length (Å)
C1-O2: 1.415
O2-C3: 1.363
C3=C4: 1.334
C4-C5: 1.472
C5-C6: 1.509
C6-C7: 1.501
C7-C8: 1.490
C8:C9: 1.394
C9:C10: 1.388
C10:C11: 1.395
C11-N12: 1.400
C11:C13: 1.395
C13:C14: 1.388
C7-C5: 1.512
C14:C8: 1.394
C1-H15: 1.085
C1-H16: 1.091
C1-H17: 1.092
C3-H18: 1.084
C4-H19: 1.082
C5-H20: 1.081
C6-H21: 1.081
C6-H22: 1.080
C7-H23: 1.084
C9-H24: 1.083
C10-H25: 1.083
N12-H26: 1.007
N12-H27: 1.006
C13-H28: 1.083
C14-H29: 1.083

angle: value (degrees)
C1-O2-C3: 113.8
O2-C3-C4: 121.8
C3-C4-C5: 124.1
C4-C5-C6: 119.9
C4-C5-C7: 119.9
C6-C5-C7: 59.6
C5-C6-C7: 60.3
C6-C7-C8: 120.3
C6-C7-C5: 60.1
C8-C7-C5: 119.4
C7-C8-C9: 121.0
C7-C8-C14: 121.2
C9-C8-C14: 117.9
C8-C9-C10: 121.3